**Computed enthalpies of homolysis (gas phase, 298.15 K, machine-learned potential, ±2 kJ/mol)**

COc1cncc(CO)c1

bond	radicals formed	enthalpy of homolysis (kJ/mol)
C-H	COc1[c]c(CO)cnc1 + [H] (hydrogen atom)	472.4
C-H	COc1cn[c]c(CO)c1 + [H] (hydrogen atom)	453.6
C-H	COc1[c]ncc(CO)c1 + [H] (hydrogen atom)	446.5
O-H	COc1cncc(C[O])c1 + [H] (hydrogen atom)	440.5
C-O	C[O] (methoxy radical) + OCc1c[c]cnc1	426.0
C-C	COc1c[c]cnc1 + [CH2]O	416.1
C-H	[CH2]Oc1cncc(CO)c1 + [H] (hydrogen atom)	410.3
C-H	COc1cncc([CH]O)c1 + [H] (hydrogen atom)	346.8
C-O	[CH2]c1cncc(OC)c1 + [OH] (hydroxyl radical)	340.9
C-O	[CH3] (methyl radical) + [O]c1cncc(CO)c1	277.3

CCCC#CC1CC1

bond	radicals formed	enthalpy of homolysis (kJ/mol)
C-C	[C]#CCCC + [CH]1CC1	558.5
C-C	[CH2]CC + [C]#CC1CC1	511.8
C-H	CCCC#CC1[CH]C1 + [H] (hydrogen atom)	460.6
C-H	[CH2]CCC#CC1CC1 + [H] (hydrogen atom)	424.9
C-H	C[CH]CC#CC1CC1 + [H] (hydrogen atom)	417.3
C-H	CCCC#C[C]1CC1 + [H] (hydrogen atom)	413.8
C-C	[CH3] (methyl radical) + [CH2]CC#CC1CC1	379.0
C-H	CC[CH]C#CC1CC1 + [H] (hydrogen atom)	368.4
C-C	[CH2]C (ethyl radical) + [CH2]C#CC1CC1	321.6

COc1ccc(C2CC=CCC2)cc1

bond	radicals formed	enthalpy of homolysis (kJ/mol)
C-H	COc1[c]cc(C2CC=CCC2)cc1 + [H] (hydrogen atom)	470.1
C-H	COc1c[c]c(C2CC=CCC2)cc1 + [H] (hydrogen atom)	468.0
C-H	COc1ccc(C2CC=[C]CC2)cc1 + [H] (hydrogen atom)	458.3
C-H	COc1ccc(C2C[C]=CCC2)cc1 + [H] (hydrogen atom)	456.6
C-C	COc1cc[c]cc1 + [CH]1CC=CCC1	429.3
C-O	C[O] (methoxy radical) + [c]1ccc(C2CC=CCC2)cc1	425.4
C-H	COc1ccc(C2[CH]CC=CC2)cc1 + [H] (hydrogen atom)	419.8
C-H	[CH2]Oc1ccc(C2CC=CCC2)cc1 + [H] (hydrogen atom)	407.7
C-H	COc1ccc([C]2CC=CCC2)cc1 + [H] (hydrogen atom)	367.5
C-H	COc1ccc(C2[CH]C=CCC2)cc1 + [H] (hydrogen atom)	351.3
C-H	COc1ccc(C2C[CH]C=CC2)cc1 + [H] (hydrogen atom)	350.7
C-O	[CH3] (methyl radical) + [O]c1ccc(C2CC=CCC2)cc1	266.0

CN(C)COc1ccco1

bond	radicals formed	enthalpy of homolysis (kJ/mol)
C-H	CN(C)COc1[c]cco1 + [H] (hydrogen atom)	505.1
C-H	CN(C)COc1cc[c]o1 + [H] (hydrogen atom)	503.7
C-H	CN(C)COc1c[c]co1 + [H] (hydrogen atom)	499.9
C-O	CN(C)C[O] + [c]1ccco1	455.7
C-H	CN(C)[CH]Oc1ccco1 + [H] (hydrogen atom)	404.3
C-H	[CH2]N(C)COc1ccco1 + [H] (hydrogen atom)	392.2
C-N	C[N]C + [CH2]Oc1ccco1	349.8
C-N	[CH3] (methyl radical) + C[N]COc1ccco1	343.0
C-O	[CH2]N(C)C + [O]c1ccco1	183.0

NC(=O)c1cnc([N+](=O)[O-])cn1

bond	radicals formed	enthalpy of homolysis (kJ/mol)
N-H	[NH]C(=O)c1cnc([N+](=O)[O-])cn1 + [H] (hydrogen atom)	492.1
C-H	NC(=O)c1[c]nc([N+](=O)[O-])cn1 + [H] (hydrogen atom)	466.6
C-H	NC(=O)c1cnc([N+](=O)[O-])[c]n1 + [H] (hydrogen atom)	461.9
C-N	[NH2] (amino radical) + O=[C]c1cnc([N+](=O)[O-])cn1	443.6
C-C	N[C]=O + O=[N+]([O-])c1cn[c]cn1	416.0
C-N	NC(=O)c1cn[c]cn1 + O=[N+][O-]	266.4

CNC(N)c1ncn[nH]1

bond	radicals formed	enthalpy of homolysis (kJ/mol)
C-H	CNC(N)c1n[c]n[nH]1 + [H] (hydrogen atom)	496.2
N-H	CNC(N)C1=NC=N[N]1 + [H] (hydrogen atom)	464.7
C-C	CN[CH]N + [c]1ncn[nH]1	445.7
N-H	CNC([NH])c1ncn[nH]1 + [H] (hydrogen atom)	426.5
N-H	C[N]C(N)c1ncn[nH]1 + [H] (hydrogen atom)	408.2
C-H	[CH2]NC(N)c1ncn[nH]1 + [H] (hydrogen atom)	396.3
C-N	[CH3] (methyl radical) + [NH]C(N)c1ncn[nH]1	348.7
C-H	CN[C](N)c1ncn[nH]1 + [H] (hydrogen atom)	343.5
C-N	CN[CH]c1ncn[nH]1 + [NH2] (amino radical)	303.7
C-N	C[NH] + N[CH]c1ncn[nH]1	293.2

COc1cc2cccc(N)c2[nH]1

bond	radicals formed	enthalpy of homolysis (kJ/mol)
C-H	COc1[c]c2cccc(N)c2[nH]1 + [H] (hydrogen atom)	503.5
C-H	COc1cc2[c]ccc(N)c2[nH]1 + [H] (hydrogen atom)	476.1
C-H	COc1cc2cc[c]c(N)c2[nH]1 + [H] (hydrogen atom)	475.3
C-H	COc1cc2c[c]cc(N)c2[nH]1 + [H] (hydrogen atom)	471.5
C-O	C[O] (methoxy radical) + Nc1cccc2c[c][nH]c12	454.6
C-N	COc1cc2ccc[c]c2[nH]1 + [NH2] (amino radical)	433.4
C-H	[CH2]Oc1cc2cccc(N)c2[nH]1 + [H] (hydrogen atom)	413.6
N-H	COc1cc2cccc([NH])c2[nH]1 + [H] (hydrogen atom)	353.5
N-H	COC1=Cc2cccc(N)c2[N]1 + [H] (hydrogen atom)	336.1
C-O	[CH3] (methyl radical) + Nc1cccc2cc([O])[nH]c12	201.6